Calculated bond dissociation enthalpies (isolated molecules, 298.15 K, some bonds left out, machine-learned potential, ±2 kJ/mol)

**CC(CC#N)CC(F)(F)F**

| bond | radicals formed | bond dissociation enthalpy (kJ/mol) |
| --- | --- | --- |
| C-C | methyl radical ([CH3]) + N#CC[CH]CC(F)(F)F | 377.4 |
| C-C | C[CH]CC(F)(F)F + [CH2]C#N | 341.3 |
| C-C | [CH2]C(C)CC(F)(F)F + [C]#N | 509.1 |
| C-C | C[CH]CC#N + [CH2]C(F)(F)F | 384.5 |
| C-C | [CH2]C(C)CC#N + F[C](F)F | 421.0 |
| C-F | CC(CC#N)C[C](F)F + fluorine atom ([F]) | 530.4 |
| C-H | [CH2]C(CC#N)CC(F)(F)F + hydrogen atom ([H]) | 430.3 |
| C-H | C[C](CC#N)CC(F)(F)F + hydrogen atom ([H]) | 409.2 |
| C-H | CC([CH]C#N)CC(F)(F)F + hydrogen atom ([H]) | 393.8 |
| C-H | CC([CH]C(F)(F)F)CC#N + hydrogen atom ([H]) | 427.9 |

**COCCCCO**

| bond | radicals formed | bond dissociation enthalpy (kJ/mol) |
| --- | --- | --- |
| C-O | methyl radical ([CH3]) + [O]CCCCO | 354.0 |
| C-O | methoxy radical (C[O]) + [CH2]CCCO | 368.6 |
| C-C | [CH2]OC + [CH2]CCO | 370.7 |
| C-C | [CH2]COC + [CH2]CO | 385.3 |
| C-C | [CH2]CCOC + [CH2]O | 370.0 |
| C-O | [CH2]CCCOC + hydroxyl radical ([OH]) | 401.9 |
| C-H | [CH2]OCCCCO + hydrogen atom ([H]) | 407.3 |
| C-H | CO[CH]CCCO + hydrogen atom ([H]) | 400.2 |
| C-H | COC[CH]CCO + hydrogen atom ([H]) | 412.7 |
| C-H | COCC[CH]CO + hydrogen atom ([H]) | 412.8 |
| C-H | COCCC[CH]O + hydrogen atom ([H]) | 392.3 |
| O-H | COCCCC[O] + hydrogen atom ([H]) | 444.6 |

**C=COC(C#N)C=CCC#N**

| bond | radicals formed | bond dissociation enthalpy (kJ/mol) |
| --- | --- | --- |
| C-O | vinyl radical ([CH]=C) + N#CCC=CC([O])C#N | 423.5 |
| C-O | C=C[O] + N#C[CH]C=CCC#N | 172.6 |
| C-C | C=CO[CH]C=CCC#N + [C]#N | 409.8 |
| C-C | C=CO[CH]C#N + [CH]=CCC#N | 379.0 |
| C-C | [CH]=CC(C#N)OC=C + [CH2]C#N | 392.8 |
| C-C | [CH2]C=CC(C#N)OC=C + [C]#N | 437.6 |
| C-H | [CH]=COC(C#N)C=CCC#N + hydrogen atom ([H]) | 471.3 |
| C-H | C=[C]OC(C#N)C=CCC#N + hydrogen atom ([H]) | 463.5 |
| C-H | C=CO[C](C#N)C=CCC#N + hydrogen atom ([H]) | 326.4 |
| C-H | C=COC([C]=CCC#N)C#N + hydrogen atom ([H]) | 470.2 |
| C-H | C=COC(C#N)C=[C]CC#N + hydrogen atom ([H]) | 462.9 |
| C-H | C=COC(C#N)C=C[CH]C#N + hydrogen atom ([H]) | 348.9 |

**CN(CC1CO1)C(=O)COC(F)(F)F**

| bond | radicals formed | bond dissociation enthalpy (kJ/mol) |
| --- | --- | --- |
| C-N | methyl radical ([CH3]) + O=C(COC(F)(F)F)[N]CC1CO1 | 380.0 |
| C-N | C[N]C(=O)COC(F)(F)F + [CH2]C1CO1 | 371.1 |
| C-C | [CH2]N(C)C(=O)COC(F)(F)F + [CH]1CO1 | 375.8 |
| C-N | C[N]CC1CO1 + O=[C]COC(F)(F)F | 388.5 |
| C-C | CN([C]=O)CC1CO1 + [CH2]OC(F)(F)F | 346.4 |
| C-O | [CH2]C(=O)N(C)CC1CO1 + [O]C(F)(F)F | 383.1 |
| C-O | CN(CC1CO1)C(=O)C[O] + F[C](F)F | 431.8 |
| C-F | CN(CC1CO1)C(=O)CO[C](F)F + fluorine atom ([F]) | 535.5 |
| C-H | [CH2]N(CC1CO1)C(=O)COC(F)(F)F + hydrogen atom ([H]) | 392.6 |
| C-H | CN([CH]C1CO1)C(=O)COC(F)(F)F + hydrogen atom ([H]) | 397.9 |
| C-H | CN(C[C]1CO1)C(=O)COC(F)(F)F + hydrogen atom ([H]) | 430.7 |
| C-H | CN(CC1[CH]O1)C(=O)COC(F)(F)F + hydrogen atom ([H]) | 436.8 |
| C-H | CN(CC1CO1)C(=O)[CH]OC(F)(F)F + hydrogen atom ([H]) | 395.6 |

**COC(=O)c1cc(OC(C)=O)cc(N(C)C)c1**

| bond | radicals formed | bond dissociation enthalpy (kJ/mol) |
| --- | --- | --- |
| C-O | methyl radical ([CH3]) + CC(=O)Oc1cc(C([O])=O)cc(N(C)C)c1 | 364.3 |
| C-O | methoxy radical (C[O]) + CC(=O)Oc1cc([C]=O)cc(N(C)C)c1 | 419.7 |
| C-C | CO[C]=O + CC(=O)Oc1c[c]cc(N(C)C)c1 | 451.0 |
| C-O | COC(=O)c1c[c]cc(N(C)C)c1 + CC([O])=O | 417.2 |
| C-O | COC(=O)c1cc([O])cc(N(C)C)c1 + acetyl radical (C[C]=O) | 318.0 |
| C-C | COC(=O)c1cc(O[C]=O)cc(N(C)C)c1 + methyl radical ([CH3]) | 387.2 |
| C-N | COC(=O)c1c[c]cc(OC(C)=O)c1 + C[N]C | 400.3 |
| C-N | C[N]c1cc(OC(C)=O)cc(C(=O)OC)c1 + methyl radical ([CH3]) | 296.8 |
| C-H | COC(=O)c1[c]c(OC(C)=O)cc(N(C)C)c1 + hydrogen atom ([H]) | 484.6 |
| C-H | [CH2]C(=O)Oc1cc(C(=O)OC)cc(N(C)C)c1 + hydrogen atom ([H]) | 412.0 |
| C-H | COC(=O)c1cc(OC(C)=O)[c]c(N(C)C)c1 + hydrogen atom ([H]) | 466.6 |
| C-H | [CH2]N(C)c1cc(OC(C)=O)cc(C(=O)OC)c1 + hydrogen atom ([H]) | 377.6 |
| C-H | COC(=O)c1[c]c(N(C)C)cc(OC(C)=O)c1 + hydrogen atom ([H]) | 472.0 |

**Brc1cncc(-c2ccccc2)c1**

| bond | radicals formed | bond dissociation enthalpy (kJ/mol) |
| --- | --- | --- |
| C-Br | bromine atom ([Br]) + [c]1cncc(-c2ccccc2)c1 | 342.2 |
| C-C | Brc1c[c]cnc1 + phenyl radical ([c]1ccccc1) | 495.6 |
| C-H | Brc1[c]ncc(-c2ccccc2)c1 + hydrogen atom ([H]) | 455.4 |
| C-H | Brc1cn[c]c(-c2ccccc2)c1 + hydrogen atom ([H]) | 449.4 |
| C-H | Brc1cncc(-c2[c]cccc2)c1 + hydrogen atom ([H]) | 471.6 |
| C-H | Brc1cncc(-c2c[c]ccc2)c1 + hydrogen atom ([H]) | 472.3 |
| C-H | Brc1cncc(-c2cc[c]cc2)c1 + hydrogen atom ([H]) | 473.3 |
| C-H | Brc1[c]c(-c2ccccc2)cnc1 + hydrogen atom ([H]) | 474.6 |